Computed conformers (gas phase, atoms numbered as in the SMILES, hydrogens last, from a machine-learned potential, ±0.4 kJ/mol)

C=C[C@H]1N[C@@H]2CC[C@@H](C#N)C[C@@]2(OC(F)(F)F)CN1C=C

conformer: shape | relative energy (kJ/mol)
- 1: C1-C2-C3-N4 -139°; C11-C12-O13-C14 78°; C12-O13-C14-F15 -165°; C18-N19-C20-C21 156°; N4 on C5 equatorial; C9 on C8 equatorial; O13 on C12 axial; C18 on C12 equatorial | 0.00
- 2: C1-C2-C3-N4 20°; C11-C12-O13-C14 77°; C12-O13-C14-F15 -48°; C18-N19-C20-C21 153°; N4 on C5 equatorial; C9 on C8 equatorial; O13 on C12 axial; C18 on C12 equatorial | 0.97
- 3: C1-C2-C3-N4 -138°; C11-C12-O13-C14 137°; C12-O13-C14-F15 -169°; C18-N19-C20-C21 -5°; N4 on C5 equatorial; C9 on C8 equatorial; O13 on C12 axial; C18 on C12 equatorial | 11.42
- 4: C1-C2-C3-N4 -133°; C11-C12-O13-C14 82°; C12-O13-C14-F15 -47°; C18-N19-C20-C21 -3°; N4 on C5 equatorial; C9 on C8 equatorial; O13 on C12 axial; C18 on C12 equatorial | 19.76
- 5: C1-C2-C3-N4 123°; C11-C12-O13-C14 140°; C12-O13-C14-F15 -171°; C18-N19-C20-C21 -6°; N4 on C5 equatorial; C9 on C8 equatorial; O13 on C12 axial; C18 on C12 equatorial | 19.90

O=S(=O)(NC1CC1)c1ncncn1

- 1: O1-S2-N4-C5 50°; S2-N4-C5-C6 -144°; O1-S2-C8-N9 44° | 0.00
- 2: O1-S2-N4-C5 174°; S2-N4-C5-C6 155°; O1-S2-C8-N9 74° | 6.60

N#CCCC(=O)NC[SiH3]

- 1: C2-C3-C4-C5 67°; C3-C4-C5-O6 61°; C4-C5-N7-C8 173°; C5-N7-C8-Si9 -89° | 0.00
- 2: C2-C3-C4-C5 -178°; C3-C4-C5-O6 20°; C4-C5-N7-C8 -176°; C5-N7-C8-Si9 119° | 0.90
- 3: C2-C3-C4-C5 179°; C3-C4-C5-O6 -2°; C4-C5-N7-C8 -178°; C5-N7-C8-Si9 95° | 1.10
- 4: C2-C3-C4-C5 70°; C3-C4-C5-O6 50°; C4-C5-N7-C8 179°; C5-N7-C8-Si9 129° | 1.13

O=C1NC(=O)[C@H](C(F)F)[C@H]1CF

- 1: C4-C6-C7-F8 -64°; C6-C10-C11-F12 53° | 0.00
- 2: C4-C6-C7-F8 179°; C6-C10-C11-F12 -63° | 8.33
- 3: C4-C6-C7-F8 74°; C6-C10-C11-F12 53° | 12.14
- 4: C4-C6-C7-F8 -54°; C6-C10-C11-F12 52° | 15.81
- 5: C4-C6-C7-F8 176°; C6-C10-C11-F12 -171° | 16.87

O=C1NC(=O)[C@H](C(F)F)[C@@H]1CF

- 1: C4-C6-C7-F8 -173°; C6-C10-C11-F12 -52° | 0.00
- 2: C4-C6-C7-F8 176°; C6-C10-C11-F12 -65° | 3.38
- 3: C4-C6-C7-F8 173°; C6-C10-C11-F12 160° | 7.56
- 4: C4-C6-C7-F8 75°; C6-C10-C11-F12 -60° | 12.76
- 5: C4-C6-C7-F8 175°; C6-C10-C11-F12 70° | 15.16

C=C[C@H](N/C=C\CC(C)=O)NC(C)=O

- 1: C1-C2-C3-N4 -13°; C2-C3-N4-C5 -75°; C3-N4-C5-C6 -137°; C5-C6-C7-C8 -73°; C6-C7-C8-C9 -83°; hydrogen bond N4-H···O10 2.28 Å | 0.00
- 2: C1-C2-C3-N4 -134°; C2-C3-N4-C5 56°; C3-N4-C5-C6 162°; C5-C6-C7-C8 -71°; C6-C7-C8-C9 -87°; hydrogen bond N4-H···O10 2.05 Å | 1.98
- 3: C1-C2-C3-N4 -134°; C2-C3-N4-C5 165°; C3-N4-C5-C6 -154°; C5-C6-C7-C8 -68°; C6-C7-C8-C9 -83°; hydrogen bond N4-H···O10 2.18 Å | 3.18
- 4: C1-C2-C3-N4 -19°; C2-C3-N4-C5 -55°; C3-N4-C5-C6 172°; C5-C6-C7-C8 -70°; C6-C7-C8-C9 -88°; hydrogen bond N4-H···O10 2.05 Å | 6.43
- 5: C1-C2-C3-N4 11°; C2-C3-N4-C5 74°; C3-N4-C5-C6 164°; C5-C6-C7-C8 -73°; C6-C7-C8-C9 -89°; hydrogen bond N4-H···O10 2.07 Å | 7.11